**Calculated bond dissociation enthalpy by substituent (gas phase, 298.15 K, ±2 kJ/mol)**

substituent	molecule	product	bond dissociation enthalpy (kJ/mol)
H	COc1cccc2ccccc12	COc1c[c]cc2ccccc12 + [H]	470.6
aminomethyl	COc1cccc2ccc(CN)cc12	COc1c[c]cc2ccc(CN)cc12 + [H]	470.6
methoxycarbonyl	COC(=O)c1ccc2cccc(OC)c2c1	COC(=O)c1ccc2c[c]cc(OC)c2c1 + [H]	470.6
tert-butyl	COc1cccc2ccc(C(C)(C)C)cc12	COc1c[c]cc2ccc(C(C)(C)C)cc12 + [H]	470.6
isopropyl	COc1cccc2ccc(C(C)C)cc12	COc1c[c]cc2ccc(C(C)C)cc12 + [H]	470.7
carboxy	COc1cccc2ccc(C(=O)O)cc12	COc1c[c]cc2ccc(C(=O)O)cc12 + [H]	470.7
ethyl	CCc1ccc2cccc(OC)c2c1	CCc1ccc2c[c]cc(OC)c2c1 + [H]	470.7
phenyl	COc1cccc2ccc(-c3ccccc3)cc12	COc1c[c]cc2ccc(-c3ccccc3)cc12 + [H]	470.7
methyl	COc1cccc2ccc(C)cc12	COc1c[c]cc2ccc(C)cc12 + [H]	470.8
cyclopropyl	COc1cccc2ccc(C3CC3)cc12	COc1c[c]cc2ccc(C3CC3)cc12 + [H]	470.8
hydroxymethyl	COc1cccc2ccc(CO)cc12	COc1c[c]cc2ccc(CO)cc12 + [H]	470.8
ethynyl	C#Cc1ccc2cccc(OC)c2c1	C#Cc1ccc2c[c]cc(OC)c2c1 + [H]	470.8
acetyl	COc1cccc2ccc(C(C)=O)cc12	COc1c[c]cc2ccc(C(C)=O)cc12 + [H]	470.8
vinyl	C=Cc1ccc2cccc(OC)c2c1	C=Cc1ccc2c[c]cc(OC)c2c1 + [H]	470.8
formyl	COc1cccc2ccc(C=O)cc12	COc1c[c]cc2ccc(C=O)cc12 + [H]	470.9
carbamoyl	COc1cccc2ccc(C(N)=O)cc12	COc1c[c]cc2ccc(C(N)=O)cc12 + [H]	470.9
methylsulfonyl	COc1cccc2ccc(S(C)(=O)=O)cc12	COc1c[c]cc2ccc(S(C)(=O)=O)cc12 + [H]	471.0
trifluoromethyl	COc1cccc2ccc(C(F)(F)F)cc12	COc1c[c]cc2ccc(C(F)(F)F)cc12 + [H]	471.1
acetoxy	COc1cccc2ccc(OC(C)=O)cc12	COc1c[c]cc2ccc(OC(C)=O)cc12 + [H]	471.2
dimethylamino	COc1cccc2ccc(N(C)C)cc12	COc1c[c]cc2ccc(N(C)C)cc12 + [H]	471.2
acetamido	COc1cccc2ccc(NC(C)=O)cc12	COc1c[c]cc2ccc(NC(C)=O)cc12 + [H]	471.3
methylthio	COc1cccc2ccc(SC)cc12	COc1c[c]cc2ccc(SC)cc12 + [H]	471.3
cyano	COc1cccc2ccc(C#N)cc12	COc1c[c]cc2ccc(C#N)cc12 + [H]	471.3
chloro	COc1cccc2ccc(Cl)cc12	COc1c[c]cc2ccc(Cl)cc12 + [H]	471.4
nitro	COc1cccc2ccc([N+](=O)[O-])cc12	COc1c[c]cc2ccc([N+](=O)[O-])cc12 + [H]	471.4
bromo	COc1cccc2ccc(Br)cc12	COc1c[c]cc2ccc(Br)cc12 + [H]	471.4
mercapto	COc1cccc2ccc(S)cc12	COc1c[c]cc2ccc(S)cc12 + [H]	471.5
methoxy	COc1ccc2cccc(OC)c2c1	COc1ccc2c[c]cc(OC)c2c1 + [H]	471.6
amino	COc1cccc2ccc(N)cc12	COc1c[c]cc2ccc(N)cc12 + [H]	471.6
fluoro	COc1cccc2ccc(F)cc12	COc1c[c]cc2ccc(F)cc12 + [H]	471.6
hydroxy	COc1cccc2ccc(O)cc12	COc1c[c]cc2ccc(O)cc12 + [H]	471.8